Deprotonation enthalpies of CC(C)c1cccc(NC(=O)CC2CC2)c1 (computed, gas phase, 298.15 K, ±3 kJ/mol)

ion formed: atom; deprotonation enthalpy (kJ/mol)
- CC(C)c1cccc([N-]C(=O)CC2CC2)c1: N; 1455.9
- CC(C)c1cccc(NC(=O)[CH-]C2CC2)c1: C; 1532.6